Calculated proton affinities (isolated molecules, 298.15 K, ±1.9 kJ/mol)

COP(C)(=O)OCBr

{"ion_formed": "COP(C)(=[OH+])OCBr", "atom": "O", "proton_affinity_kj_per_mol": 876.3}
{"ion_formed": "C[OH+]P(C)(=O)OCBr", "atom": "O", "proton_affinity_kj_per_mol": 769.7}
{"ion_formed": "COP(C)(=O)[OH+]CBr", "atom": "O", "proton_affinity_kj_per_mol": 743.6}

O=Cc1cnc(S)cn1

{"ion_formed": "O=Cc1cnc(S)c[nH+]1", "atom": "N", "proton_affinity_kj_per_mol": 869.3}
{"ion_formed": "O=Cc1c[nH+]c(S)cn1", "atom": "N", "proton_affinity_kj_per_mol": 854.1}
{"ion_formed": "[OH+]=Cc1cnc(S)cn1", "atom": "O", "proton_affinity_kj_per_mol": 836.8}
{"ion_formed": "O=Cc1cnc([SH2+])cn1", "atom": "S", "proton_affinity_kj_per_mol": 730.3}

CN(C)C(=O)CCCO

{"ion_formed": "CN(C)C(=[OH+])CCCO", "atom": "O", "proton_affinity_kj_per_mol": 961.7}

C=CC(=O)C[SiH3]

{"ion_formed": "C=CC(=[OH+])C[SiH3]", "atom": "O", "proton_affinity_kj_per_mol": 852.8}

NCc1cnc(N)o1

{"ion_formed": "NCc1c[nH+]c(N)o1", "atom": "N", "proton_affinity_kj_per_mol": 940.2}
{"ion_formed": "Nc1ncc(C[NH3+])o1", "atom": "N", "proton_affinity_kj_per_mol": 910.3}
{"ion_formed": "NCc1cnc([NH3+])o1", "atom": "N", "proton_affinity_kj_per_mol": 823.3}

COC1(C)CC1

{"ion_formed": "C[OH+]C1(C)CC1", "atom": "O", "proton_affinity_kj_per_mol": 819.1}